**Conformers of CO[C@@H]1CCC[C@@H](C#C[C@H]2CCCCS2)N1, computed (gas phase, atoms numbered as in the SMILES, hydrogens last, ±0.1 kcal/mol)**

| conformer | shape | energy above the lowest (kcal/mol) |
| --- | --- | --- |
| 1 | C1-O2-C3-C4 -175°; O2 on C3 axial; C8 on C7 equatorial; C9 on C10 axial | 0.00 |
| 2 | C1-O2-C3-C4 -73°; O2 on C3 axial; C8 on C7 equatorial; C9 on C10 axial | 1.14 |
| 3 | C1-O2-C3-C4 55°; O2 on C3 equatorial; C8 on C7 axial; C9 on C10 equatorial | 3.10 |
| 4 | C1-O2-C3-C4 -77°; O2 on C3 equatorial; C8 on C7 axial; C9 on C10 equatorial | 3.46 |
| 5 | C1-O2-C3-C4 -170°; O2 on C3 equatorial; C8 on C7 axial; C9 on C10 equatorial | 3.48 |